**Bond dissociation enthalpy by substituent (calculated, isolated molecules, 298.15 K, from a machine-learned potential, ±0.5 kcal/mol)**

{"substituent": "ethyl", "molecule": "CCCCCCSC", "product": "[CH2]CCCC + [CH2]SC", "bond_dissociation_enthalpy_kcal_per_mol": 81.3}
{"substituent": "methyl", "molecule": "CCCCCSC", "product": "[CH2]CCC + [CH2]SC", "bond_dissociation_enthalpy_kcal_per_mol": 81.3}
{"substituent": "aminomethyl", "molecule": "CSCCCCCN", "product": "[CH2]SC + [CH2]CCCN", "bond_dissociation_enthalpy_kcal_per_mol": 81.4}
{"substituent": "hydroxymethyl", "molecule": "CSCCCCCO", "product": "[CH2]SC + [CH2]CCCO", "bond_dissociation_enthalpy_kcal_per_mol": 81.5}
{"substituent": "tert-butyl", "molecule": "CSCCCCC(C)(C)C", "product": "[CH2]SC + [CH2]CCC(C)(C)C", "bond_dissociation_enthalpy_kcal_per_mol": 81.5}
{"substituent": "amino", "molecule": "CSCCCCN", "product": "[CH2]SC + [CH2]CCN", "bond_dissociation_enthalpy_kcal_per_mol": 81.6}
{"substituent": "vinyl", "molecule": "C=CCCCCSC", "product": "[CH2]CCC=C + [CH2]SC", "bond_dissociation_enthalpy_kcal_per_mol": 81.7}
{"substituent": "carboxy", "molecule": "CSCCCCC(=O)O", "product": "[CH2]SC + [CH2]CCC(=O)O", "bond_dissociation_enthalpy_kcal_per_mol": 81.8}
{"substituent": "methoxy", "molecule": "COCCCCSC", "product": "[CH2]CCOC + [CH2]SC", "bond_dissociation_enthalpy_kcal_per_mol": 81.8}
{"substituent": "fluoro", "molecule": "CSCCCCF", "product": "[CH2]SC + [CH2]CCF", "bond_dissociation_enthalpy_kcal_per_mol": 81.8}
{"substituent": "acetoxy", "molecule": "CSCCCCOC(C)=O", "product": "[CH2]SC + [CH2]CCOC(C)=O", "bond_dissociation_enthalpy_kcal_per_mol": 81.9}
{"substituent": "ethynyl", "molecule": "C#CCCCCSC", "product": "C#CCC[CH2] + [CH2]SC", "bond_dissociation_enthalpy_kcal_per_mol": 82.0}
{"substituent": "peroxycarboxy", "molecule": "CSCCCCC(=O)OO", "product": "[CH2]SC + [CH2]CCC(=O)OO", "bond_dissociation_enthalpy_kcal_per_mol": 82.1}
{"substituent": "acetamido", "molecule": "CSCCCCNC(C)=O", "product": "[CH2]SC + [CH2]CCNC(C)=O", "bond_dissociation_enthalpy_kcal_per_mol": 82.1}
{"substituent": "formyl", "molecule": "CSCCCCC=O", "product": "[CH2]SC + [CH2]CCC=O", "bond_dissociation_enthalpy_kcal_per_mol": 82.2}
{"substituent": "chloro", "molecule": "CSCCCCCl", "product": "[CH2]SC + [CH2]CCCl", "bond_dissociation_enthalpy_kcal_per_mol": 82.2}
{"substituent": "bromo", "molecule": "CSCCCCBr", "product": "[CH2]SC + [CH2]CCBr", "bond_dissociation_enthalpy_kcal_per_mol": 82.2}
{"substituent": "cyano", "molecule": "CSCCCCC#N", "product": "[CH2]SC + [CH2]CCC#N", "bond_dissociation_enthalpy_kcal_per_mol": 82.3}
{"substituent": "acetyl", "molecule": "CSCCCCC(C)=O", "product": "[CH2]SC + [CH2]CCC(C)=O", "bond_dissociation_enthalpy_kcal_per_mol": 82.3}
{"substituent": "methylsulfonyl", "molecule": "CSCCCCS(C)(=O)=O", "product": "[CH2]SC + [CH2]CCS(C)(=O)=O", "bond_dissociation_enthalpy_kcal_per_mol": 83.0}

{"substituent": "methoxy", "molecule": "COCC(=O)CP(C)(C)=O", "product": "CO[CH]C(=O)CP(C)(C)=O + [H]", "bond_dissociation_enthalpy_kcal_per_mol": 84.0}
{"substituent": "acetamido", "molecule": "CC(=O)NCC(=O)CP(C)(C)=O", "product": "CC(=O)N[CH]C(=O)CP(C)(C)=O + [H]", "bond_dissociation_enthalpy_kcal_per_mol": 84.6}
{"substituent": "benzyl", "molecule": "CP(C)(=O)CC(=O)CCc1ccccc1", "product": "CP(C)(=O)CC(=O)[CH]Cc1ccccc1 + [H]", "bond_dissociation_enthalpy_kcal_per_mol": 92.8}
{"substituent": "aminomethyl", "molecule": "CP(C)(=O)CC(=O)CCN", "product": "CP(C)(=O)CC(=O)[CH]CN + [H]", "bond_dissociation_enthalpy_kcal_per_mol": 93.2}
{"substituent": "hydroxymethyl", "molecule": "CP(C)(=O)CC(=O)CCO", "product": "CP(C)(=O)CC(=O)[CH]CO + [H]", "bond_dissociation_enthalpy_kcal_per_mol": 93.4}
{"substituent": "nitro", "molecule": "CP(C)(=O)CC(=O)C[N+](=O)[O-]", "product": "CP(C)(=O)CC(=O)[CH][N+](=O)[O-] + [H]", "bond_dissociation_enthalpy_kcal_per_mol": 96.1}
{"substituent": "H", "molecule": "CC(=O)CP(C)(C)=O", "product": "[CH2]C(=O)CP(C)(C)=O + [H]", "bond_dissociation_enthalpy_kcal_per_mol": 96.6}
{"substituent": "trifluoromethyl", "molecule": "CP(C)(=O)CC(=O)CC(F)(F)F", "product": "CP(C)(=O)CC(=O)[CH]C(F)(F)F + [H]", "bond_dissociation_enthalpy_kcal_per_mol": 99.0}

{"substituent": "dimethylamino", "molecule": "CN(C)C(O)c1ccccc1", "product": "CN(C)C(O)c1[c]cccc1 + [H]", "bond_dissociation_enthalpy_kcal_per_mol": 112.0}
{"substituent": "vinyl", "molecule": "C=CC(O)c1ccccc1", "product": "C=CC(O)c1[c]cccc1 + [H]", "bond_dissociation_enthalpy_kcal_per_mol": 112.7}
{"substituent": "cyclopropyl", "molecule": "OC(c1ccccc1)C1CC1", "product": "OC(c1[c]cccc1)C1CC1 + [H]", "bond_dissociation_enthalpy_kcal_per_mol": 112.8}
{"substituent": "mercapto", "molecule": "OC(S)c1ccccc1", "product": "OC(S)c1[c]cccc1 + [H]", "bond_dissociation_enthalpy_kcal_per_mol": 112.8}
{"substituent": "methoxycarbonyl", "molecule": "COC(=O)C(O)c1ccccc1", "product": "COC(=O)C(O)c1[c]cccc1 + [H]", "bond_dissociation_enthalpy_kcal_per_mol": 113.0}
{"substituent": "phenoxy", "molecule": "OC(Oc1ccccc1)c1ccccc1", "product": "OC(Oc1ccccc1)c1[c]cccc1 + [H]", "bond_dissociation_enthalpy_kcal_per_mol": 113.2}
{"substituent": "trimethylsilyl", "molecule": "C[Si](C)(C)C(O)c1ccccc1", "product": "C[Si](C)(C)C(O)c1[c]cccc1 + [H]", "bond_dissociation_enthalpy_kcal_per_mol": 113.3}
{"substituent": "chloro", "molecule": "OC(Cl)c1ccccc1", "product": "OC(Cl)c1[c]cccc1 + [H]", "bond_dissociation_enthalpy_kcal_per_mol": 113.8}